## Reaction enthalpies from bond strengths, calculated (isolated molecules, 298.15 K, bond dissociation enthalpies in kcal/mol, machine-learned potential, ±0.4 kcal/mol)

C1OC1C1CS1 + ClCl → ClC1CO1 + ClC1CS1; broken C-C in C1OC1C1CS1 98.6, Cl-Cl in ClCl 57.8; formed C-Cl in ClC1CO1 89.2, C-Cl in ClC1CS1 83.3; ΔH 156.4 - 172.5 = -16.1 kcal/mol

C=C(C)C1CS1 + C → CC + C=CC1CS1; broken C-C in C=C(C)C1CS1 97.3, C-H in C 104.7; formed C-C in CC 90.0, C-H in C=CC1CS1 107.1; ΔH 202.0 - 197.1 = 4.9 kcal/mol

FC1CS1 + CCl → CF + ClC1CS1; broken F-C in FC1CS1 113.0, C-Cl in CCl 83.6; formed F-C in CF 110.3, C-Cl in ClC1CS1 83.3; ΔH 196.6 - 193.6 = 3.0 kcal/mol